Computed electron affinities of radicals (gas phase, 298.15 K, machine-learned potential, ±2 kJ/mol):

radical: anion; electron affinity (kJ/mol)
- [O]Cc1cccc(C=CCCl)c1: [O-]Cc1cccc(C=CCCl)c1; 225
- [O]c1cccc(C=CCC(F)(F)F)c1: [O-]c1cccc(C=CCC(F)(F)F)c1; 246
- [O]c1cccc(C=CCC2CC2)c1: [O-]c1cccc(C=CCC2CC2)c1; 224
- [O]c1cccc(C=CCCc2ccccc2)c1: [O-]c1cccc(C=CCCc2ccccc2)c1; 229
- [S]CC=Cc1cccc(-c2ccccc2)c1: [S-]CC=Cc1cccc(-c2ccccc2)c1; 237
- [S]CC=Cc1cccc(Cc2ccccc2)c1: [S-]CC=Cc1cccc(Cc2ccccc2)c1; 244
- [S]c1cccc(C=CCC2CC2)c1: [S-]c1cccc(C=CCC2CC2)c1; 233